**Computed tautomers (gas phase, 298.15 K, ±3 kJ/mol)**

tautomer A	tautomer B	ΔH (A to B) (kJ/mol)	ΔG (A to B) (kJ/mol)
NCc1cccc(C(=O)CC(F)(F)F)c1	NCc1cccc(C(O)=CC(F)(F)F)c1	37.8	37.9
NCc1cccc(C(=O)CCO)c1	NCc1cccc(C(O)=CCO)c1	46.1	45.9
NCc1cccc(C(=O)CCc2ccccc2)c1	NCc1cccc(C(O)=CCc2ccccc2)c1	45.8	47.1
NCc1cccc(C(=O)CCl)c1	NCc1cccc(C(O)=CCl)c1	50.1	50.5